Hydrogenation of the C=O bond with [H][H] by substituent, calculated (isolated molecules, 298.15 K, ±0.03 eV):

substituent	molecule	product	reaction enthalpy (eV)
methylsulfinyl	CS(=O)C(=O)CCC=O	CS(=O)C(=O)CCCO	-0.854
methylsulfonyl	CS(=O)(=O)C(=O)CCC=O	CS(=O)(=O)C(=O)CCCO	-0.822
acetoxy	CC(=O)OC(=O)CCC=O	CC(=O)OC(=O)CCCO	-0.773
nitro	O=CCCC(=O)[N+](=O)[O-]	O=C(CCCO)[N+](=O)[O-]	-0.767
dimethylamino	CN(C)C(=O)CCC=O	CN(C)C(=O)CCCO	-0.753
methylthio	CSC(=O)CCC=O	CSC(=O)CCCO	-0.751
bromo	O=CCCC(=O)Br	O=C(Br)CCCO	-0.750
fluoro	O=CCCC(=O)F	O=C(F)CCCO	-0.747
chloro	O=CCCC(=O)Cl	O=C(Cl)CCCO	-0.746
amino	NC(=O)CCC=O	NC(=O)CCCO	-0.743
trifluoromethoxy	O=CCCC(=O)OC(F)(F)F	O=C(CCCO)OC(F)(F)F	-0.739
hydroxy	O=CCCC(=O)O	O=C(O)CCCO	-0.734
methoxy	COC(=O)CCC=O	COC(=O)CCCO	-0.732
mercapto	O=CCCC(=O)S	O=C(S)CCCO	-0.728
acetamido	CC(=O)NC(=O)CCC=O	CC(=O)NC(=O)CCCO	-0.728
phenoxy	O=CCCC(=O)Oc1ccccc1	O=C(CCCO)Oc1ccccc1	-0.716
H	O=CCCC=O	O=CCCCO	-0.708